Computed conformers (gas phase, atoms numbered as in the SMILES, hydrogens last, from a machine-learned potential, ±0.1 kcal/mol)

NC(=O)c1c(O)nc(OC(F)(F)F)nc1CO:

| conformer | shape | relative energy (kcal/mol) |
| --- | --- | --- |
| 1 | H18-N1-C2-O3 4°; N1-C2-C4-C5 161°; C4-C5-O6-H20 5°; N7-C8-O9-C10 -2°; C8-O9-C10-F11 -61°; hydrogen bond N1-H···O17 1.88 Å; hydrogen bond O6-H···O3 1.62 Å | 0.00 |
| 2 | H18-N1-C2-O3 -4°; N1-C2-C4-C5 -160°; C4-C5-O6-H20 -5°; N7-C8-O9-C10 180°; C8-O9-C10-F11 -60°; hydrogen bond N1-H···O17 1.89 Å; hydrogen bond O6-H···O3 1.63 Å | 0.09 |
| 3 | H18-N1-C2-O3 164°; N1-C2-C4-C5 163°; C4-C5-O6-H20 5°; N7-C8-O9-C10 -1°; C8-O9-C10-F11 -179°; hydrogen bond N1-H···O17 1.86 Å; hydrogen bond O6-H···O3 1.61 Å | 1.88 |
| 4 | H18-N1-C2-O3 166°; N1-C2-C4-C5 170°; C4-C5-O6-H20 3°; N7-C8-O9-C10 0°; C8-O9-C10-F11 62°; hydrogen bond O6-H···O3 1.60 Å; hydrogen bond O17-H···N14 1.95 Å | 2.48 |
| 5 | H18-N1-C2-O3 -6°; N1-C2-C4-C5 -25°; C4-C5-O6-H20 -179°; N7-C8-O9-C10 179°; C8-O9-C10-F11 -180°; hydrogen bond O17-H···O3 1.91 Å | 3.53 |

NC(=O)c1c(OC(=O)[C@@H](Sc2nnns2)S(N)(=O)=O)ccnc1F:

| conformer | shape | relative energy (kcal/mol) |
| --- | --- | --- |
| 1 | H25-N1-C2-O3 -177°; N1-C2-C4-C5 143°; C4-C5-O6-C7 -65°; C5-O6-C7-O8 6°; O6-C7-C9-S10 148°; hydrogen bond N17-H···O3 1.83 Å | 0.00 |
| 2 | H25-N1-C2-O3 -179°; N1-C2-C4-C5 -140°; C4-C5-O6-C7 64°; C5-O6-C7-O8 -7°; O6-C7-C9-S10 -31°; hydrogen bond N17-H···O3 1.82 Å | 0.61 |
| 3 | H25-N1-C2-O3 2°; N1-C2-C4-C5 -132°; C4-C5-O6-C7 133°; C5-O6-C7-O8 -2°; O6-C7-C9-S10 -88°; hydrogen bond N17-H···O3 1.84 Å | 2.61 |
| 4 | H25-N1-C2-O3 -2°; N1-C2-C4-C5 144°; C4-C5-O6-C7 -54°; C5-O6-C7-O8 -1°; O6-C7-C9-S10 161°; hydrogen bond N17-H···O3 1.93 Å | 2.91 |
| 5 | H25-N1-C2-O3 169°; N1-C2-C4-C5 -158°; C4-C5-O6-C7 -87°; C5-O6-C7-O8 -11°; O6-C7-C9-S10 53° | 5.72 |

NC(=O)c1c(OC(F)(F)F)cncc1C(=O)[C@@H]1SCC[C@H]1N:

| conformer | shape | relative energy (kcal/mol) |
| --- | --- | --- |
| 1 | H23-N1-C2-O3 -6°; N1-C2-C4-C5 -25°; C4-C5-O6-C7 -100°; C5-O6-C7-F8 174°; C13-C14-C15-O16 -62° | 0.00 |
| 2 | H23-N1-C2-O3 -172°; N1-C2-C4-C5 -45°; C4-C5-O6-C7 -96°; C5-O6-C7-F8 -65°; C13-C14-C15-O16 119° | 1.11 |
| 3 | H23-N1-C2-O3 180°; N1-C2-C4-C5 -71°; C4-C5-O6-C7 113°; C5-O6-C7-F8 -173°; C13-C14-C15-O16 -32° | 1.91 |
| 4 | H23-N1-C2-O3 3°; N1-C2-C4-C5 21°; C4-C5-O6-C7 170°; C5-O6-C7-F8 -56°; C13-C14-C15-O16 63° | 2.02 |

NC(=O)c1c[nH]c(CC(=O)c2ccccn2)c1:

| conformer | shape | relative energy (kcal/mol) |
| --- | --- | --- |
| 1 | H18-N1-C2-O3 -163°; N1-C2-C4-C5 -175°; N6-C7-C8-C9 78°; C7-C8-C9-O10 102°; C8-C9-C11-C12 -180°; hydrogen bond N6-H···N16 2.20 Å | 0.00 |
| 2 | H18-N1-C2-O3 -162°; N1-C2-C4-C5 -175°; N6-C7-C8-C9 -30°; C7-C8-C9-O10 18°; C8-C9-C11-C12 -176°; hydrogen bond N6-H···O10 2.10 Å | 1.01 |
| 3 | H18-N1-C2-O3 12°; N1-C2-C4-C5 -13°; N6-C7-C8-C9 75°; C7-C8-C9-O10 102°; C8-C9-C11-C12 -177°; hydrogen bond N6-H···N16 2.18 Å | 1.08 |
| 4 | H18-N1-C2-O3 11°; N1-C2-C4-C5 176°; N6-C7-C8-C9 45°; C7-C8-C9-O10 -50°; C8-C9-C11-C12 178°; hydrogen bond N6-H···O10 2.21 Å | 1.09 |
| 5 | H18-N1-C2-O3 -12°; N1-C2-C4-C5 13°; N6-C7-C8-C9 77°; C7-C8-C9-O10 103°; C8-C9-C11-C12 -177°; hydrogen bond N6-H···N16 2.17 Å | 1.10 |

NC(=O)c1c[nH]c(NC(=O)c2ccsc2)c1:

| conformer | shape | relative energy (kcal/mol) |
| --- | --- | --- |
| 1 | H17-N1-C2-O3 157°; N1-C2-C4-C5 -11°; N6-C7-N8-C9 1°; C7-N8-C9-O10 1°; N8-C9-C11-C12 2°; hydrogen bond N6-H···O10 2.00 Å | 0.00 |
| 2 | H17-N1-C2-O3 161°; N1-C2-C4-C5 176°; N6-C7-N8-C9 -1°; C7-N8-C9-O10 0°; N8-C9-C11-C12 -2°; hydrogen bond N6-H···O10 2.00 Å | 0.18 |
| 3 | H17-N1-C2-O3 12°; N1-C2-C4-C5 -10°; N6-C7-N8-C9 1°; C7-N8-C9-O10 0°; N8-C9-C11-C12 169°; hydrogen bond N6-H···O10 2.00 Å | 0.38 |
| 4 | H17-N1-C2-O3 -10°; N1-C2-C4-C5 -176°; N6-C7-N8-C9 177°; C7-N8-C9-O10 -1°; N8-C9-C11-C12 11° | 5.47 |
| 5 | H17-N1-C2-O3 -11°; N1-C2-C4-C5 16°; N6-C7-N8-C9 -180°; C7-N8-C9-O10 0°; N8-C9-C11-C12 11° | 7.79 |

NC(=O)c1c[nH]c2c(N)ccc(N)c12:

| conformer | shape | relative energy (kcal/mol) |
| --- | --- | --- |
| 1 | H15-N1-C2-O3 -10°; N1-C2-C4-C5 24°; C7-C8-N9-H19 -154°; C11-C12-N13-H23 157°; hydrogen bond N13-H···O3 1.91 Å | 0.00 |
| 2 | H15-N1-C2-O3 -9°; N1-C2-C4-C5 23°; C7-C8-N9-H19 126°; C11-C12-N13-H23 22°; hydrogen bond N13-H···O3 1.90 Å | 0.02 |
| 3 | H15-N1-C2-O3 5°; N1-C2-C4-C5 162°; C7-C8-N9-H19 175°; C11-C12-N13-H23 127° | 1.81 |
| 4 | H15-N1-C2-O3 -7°; N1-C2-C4-C5 -162°; C7-C8-N9-H19 173°; C11-C12-N13-H23 -6° | 1.82 |